# Bonds broken and formed (computed, gas phase, 298.15 K, bond dissociation enthalpies in kJ/mol, ±3 kJ/mol)

O=Cc1cccc(NCCO)c1 + OO -> O=Cc1cccc(NO)c1 + OCCO
Broken: N-C in O=Cc1cccc(NCCO)c1 318, O-O in OO 210
Formed: N-O in O=Cc1cccc(NO)c1 213, C-O in OCCO 400
ΔH = 528 - 613 = -85 kJ/mol

O=Cc1cccc(NCc2ccccc2)c1 + S -> O=Cc1cccc(S)c1 + NCc1ccccc1
Broken: C-N in O=Cc1cccc(NCc2ccccc2)c1 427, S-H in S 380
Formed: C-S in O=Cc1cccc(S)c1 367, N-H in NCc1ccccc1 418
ΔH = 807 - 785 = 22 kJ/mol